**Calculated electron affinities of radicals (isolated molecules, 298.15 K, ±2 kJ/mol)**

radical: anion | electron affinity (kJ/mol)
- O=C[C]1CCCCC1S: O=C[C-]1CCCCC1S | 189
- O=CC1CCCCC1[S]: O=CC1CCCCC1[S-] | 239
- [CH2]C(=O)Nc1ccc2cccc(N)c2c1: [CH2-]C(=O)Nc1ccc2cccc(N)c2c1 | 196
- CC(=O)[N]c1ccc2cccc(N)c2c1: CC(=O)[N-]c1ccc2cccc(N)c2c1 | 261
- CC(=O)Nc1ccc2cccc([NH])c2c1: CC(=O)Nc1ccc2cccc([NH-])c2c1 | 190
- [C]#Cc1ccc2ccc(OC)nc2c1: [C-]#Cc1ccc2ccc(OC)nc2c1 | 322
- [CH2]S(=O)(=O)C1CCNCC1: [CH2-]S(=O)(=O)C1CCNCC1 | 218
- CS(=O)(=O)[C]1CCNCC1: CS(=O)(=O)[C-]1CCNCC1 | 182
- CS(=O)(=O)C1CC[N]CC1: CS(=O)(=O)C1CC[N-]CC1 | 133
- [CH2]C(=O)Nc1cc(C=O)ccc1C(N)=O: [CH2-]C(=O)Nc1cc(C=O)ccc1C(N)=O | 216
- CC(=O)[N]c1cc(C=O)ccc1C(N)=O: CC(=O)[N-]c1cc(C=O)ccc1C(N)=O | 355
- CC(=O)Nc1cc(C=O)ccc1C([NH])=O: CC(=O)Nc1cc(C=O)ccc1C([NH-])=O | 378
- [CH2]C(=O)Nc1cc(C)ccn1: [CH2-]C(=O)Nc1cc(C)ccn1 | 193
- CC(=O)[N]c1cc(C)ccn1: CC(=O)[N-]c1cc(C)ccn1 | 267
- CC(C)C[N]C(=O)CC#N: CC(C)C[N-]C(=O)CC#N | 318
- CC(C)CNC(=O)[CH]C#N: CC(C)CNC(=O)[CH-]C#N | 256
- [CH2]S(=O)(=O)C(N)C(=O)OCC(=O)O: [CH2-]S(=O)(=O)C(N)C(=O)OCC(=O)O | 315
- CS(=O)(=O)[C](N)C(=O)OCC(=O)O: CS(=O)(=O)[C-](N)C(=O)OCC(=O)O | 264
- CS(=O)(=O)C(N)C(=O)O[CH]C(=O)O: CS(=O)(=O)C(N)C(=O)O[CH-]C(=O)O | 254
- CS(=O)(=O)C(N)C(=O)OCC([O])=O: CS(=O)(=O)C(N)C(=O)OCC(=O)[O-] | 426
- O=C([CH]C(F)(F)F)OCF: O=C([CH-]C(F)(F)F)OCF | 286
- [S]C=Cc1ccncc1: [S-]C=Cc1ccncc1 | 261